## Bond strengths (computed, gas phase, 298.15 K, ±0.5 kcal/mol)

### CCc1ccnc(C(C)C)n1

bond	radicals formed	bond dissociation enthalpy (kcal/mol)
C-C	C[CH]c1nccc(CC)n1 + methyl radical ([CH3])	78.1
C-C	methyl radical ([CH3]) + [CH2]c1ccnc(C(C)C)n1	80.1
C-H	CCc1ccnc([C](C)C)n1 + hydrogen atom ([H])	86.2
C-H	C[CH]c1ccnc(C(C)C)n1 + hydrogen atom ([H])	88.1
C-C	ethyl radical ([CH2]C) + CC(C)c1n[c]ccn1	98.6
C-C	CCc1ccn[c]n1 + isopropyl radical (C[CH]C)	100.1
C-H	[CH2]Cc1ccnc(C(C)C)n1 + hydrogen atom ([H])	102.0
C-H	[CH2]C(C)c1nccc(CC)n1 + hydrogen atom ([H])	102.3
C-H	CCc1c[c]nc(C(C)C)n1 + hydrogen atom ([H])	106.1
C-H	CCc1[c]cnc(C(C)C)n1 + hydrogen atom ([H])	114.1

### CCc1ccnc(C(F)(F)F)n1

bond	radicals formed	bond dissociation enthalpy (kcal/mol)
C-C	methyl radical ([CH3]) + [CH2]c1ccnc(C(F)(F)F)n1	80.5
C-H	C[CH]c1ccnc(C(F)(F)F)n1 + hydrogen atom ([H])	87.8
C-C	ethyl radical ([CH2]C) + FC(F)(F)c1n[c]ccn1	101.0
C-H	[CH2]Cc1ccnc(C(F)(F)F)n1 + hydrogen atom ([H])	102.2
C-C	CCc1ccn[c]n1 + F[C](F)F	103.5
C-H	CCc1c[c]nc(C(F)(F)F)n1 + hydrogen atom ([H])	107.7
C-H	CCc1[c]cnc(C(F)(F)F)n1 + hydrogen atom ([H])	114.7
C-F	CCc1ccnc([C](F)F)n1 + fluorine atom ([F])	118.2